Conformers, calculated (gas phase, atoms numbered as in the SMILES, hydrogens last, machine-learned potential, ±0.1 kcal/mol)

CN(CC(F)(F)F)C(=O)C[N+](=O)[O-]:

| conformer | shape | ΔE (kcal/mol) |
| --- | --- | --- |
| 1 | C1-N2-C3-C4 -90°; N2-C3-C4-F5 61°; C1-N2-C8-O9 -173°; N2-C8-C10-N11 -63°; C8-C10-N11-O12 -29° | 0.00 |
| 2 | C1-N2-C3-C4 83°; N2-C3-C4-F5 -179°; C1-N2-C8-O9 0°; N2-C8-C10-N11 -87°; C8-C10-N11-O12 57° | 0.61 |
| 3 | C1-N2-C3-C4 -74°; N2-C3-C4-F5 -57°; C1-N2-C8-O9 176°; N2-C8-C10-N11 179°; C8-C10-N11-O12 -89° | 1.22 |
| 4 | C1-N2-C3-C4 -79°; N2-C3-C4-F5 -179°; C1-N2-C8-O9 -1°; N2-C8-C10-N11 176°; C8-C10-N11-O12 -90° | 1.68 |

CO/C(=N/O)c1nc(C(N)=O)nnc1CCOB(O)O:

| conformer | shape | ΔE (kcal/mol) |
| --- | --- | --- |
| 1 | C1-O2-C3-N4 1°; C3-N4-O5-H24 -147°; O2-C3-C6-N7 91°; N7-C8-C9-N10 0°; C8-C9-N10-H25 3°; hydrogen bond O5-H···O20 2.17 Å | 0.00 |
| 2 | C1-O2-C3-N4 -4°; C3-N4-O5-H24 -177°; O2-C3-C6-N7 -64°; N7-C8-C9-N10 179°; C8-C9-N10-H25 178° | 0.11 |
| 3 | C1-O2-C3-N4 4°; C3-N4-O5-H24 -180°; O2-C3-C6-N7 -119°; N7-C8-C9-N10 -176°; C8-C9-N10-H25 -179°; hydrogen bond O20-H···N4 2.17 Å | 1.45 |
| 4 | C1-O2-C3-N4 -4°; C3-N4-O5-H24 143°; O2-C3-C6-N7 -59°; N7-C8-C9-N10 -179°; C8-C9-N10-H25 -180°; hydrogen bond O5-H···O19 1.96 Å | 1.71 |
| 5 | C1-O2-C3-N4 -3°; C3-N4-O5-H24 -176°; O2-C3-C6-N7 -72°; N7-C8-C9-N10 178°; C8-C9-N10-H25 180° | 2.41 |

CO/C(=N\O)c1nc(C(N)=O)nnc1CCOB(O)O:

| conformer | shape | ΔE (kcal/mol) |
| --- | --- | --- |
| 1 | C1-O2-C3-N4 80°; C3-N4-O5-H24 179°; O2-C3-C6-N7 33°; N7-C8-C9-N10 -175°; C8-C9-N10-H25 -179°; hydrogen bond O20-H···N13 1.99 Å | 0.00 |
| 2 | C1-O2-C3-N4 -171°; C3-N4-O5-H24 -175°; O2-C3-C6-N7 47°; N7-C8-C9-N10 173°; C8-C9-N10-H25 5° | 1.56 |
| 3 | C1-O2-C3-N4 159°; C3-N4-O5-H24 -180°; O2-C3-C6-N7 -33°; N7-C8-C9-N10 -172°; C8-C9-N10-H25 -176° | 2.25 |
| 4 | C1-O2-C3-N4 -159°; C3-N4-O5-H24 -179°; O2-C3-C6-N7 31°; N7-C8-C9-N10 172°; C8-C9-N10-H25 6° | 3.73 |

CS(=O)(=O)[C@@H]1C=C[C@H](CN)C=C1:

| conformer | shape | ΔE (kcal/mol) |
| --- | --- | --- |
| 1 | C1-S2-C5-C6 66°; C7-C8-C9-N10 -63°; C8-C9-N10-H22 -69° | 0.00 |
| 2 | C1-S2-C5-C6 62°; C7-C8-C9-N10 63°; C8-C9-N10-H22 73° | 0.61 |
| 3 | C1-S2-C5-C6 63°; C7-C8-C9-N10 174°; C8-C9-N10-H22 -165° | 0.69 |
| 4 | C1-S2-C5-C6 -51°; C7-C8-C9-N10 -48°; C8-C9-N10-H22 -47°; hydrogen bond N10-H···O3 2.21 Å | 2.22 |
| 5 | C1-S2-C5-C6 -64°; C7-C8-C9-N10 -78°; C8-C9-N10-H22 165°; hydrogen bond N10-H···O3 2.24 Å | 2.84 |

CS(=O)(=O)[C@@H]1C=C[C@@H](CN)C=C1:

| conformer | shape | ΔE (kcal/mol) |
| --- | --- | --- |
| 1 | C1-S2-C5-C6 64°; C7-C8-C9-N10 -171°; C8-C9-N10-H22 -165° | 0.00 |
| 2 | C1-S2-C5-C6 65°; C7-C8-C9-N10 65°; C8-C9-N10-H22 -61° | 0.30 |
| 3 | C1-S2-C5-C6 63°; C7-C8-C9-N10 -174°; C8-C9-N10-H22 56° | 0.52 |
| 4 | C1-S2-C5-C6 -177°; C7-C8-C9-N10 63°; C8-C9-N10-H22 -58° | 2.09 |
| 5 | C1-S2-C5-C6 -57°; C7-C8-C9-N10 -63°; C8-C9-N10-H22 172° | 2.21 |

CC(=O)N[C@H]1CO[C@H](O)C1:

| conformer | shape | ΔE (kcal/mol) |
| --- | --- | --- |
| 1 | C1-C2-N4-C5 173°; C2-N4-C5-C6 171°; O7-C8-O9-H19 61° | 0.00 |
| 2 | C1-C2-N4-C5 -174°; C2-N4-C5-C6 77°; O7-C8-O9-H19 59° | 0.22 |
| 3 | C1-C2-N4-C5 177°; C2-N4-C5-C6 66°; O7-C8-O9-H19 57° | 0.75 |
| 4 | C1-C2-N4-C5 178°; C2-N4-C5-C6 161°; O7-C8-O9-H19 58° | 1.46 |
| 5 | C1-C2-N4-C5 -175°; C2-N4-C5-C6 -62°; O7-C8-O9-H19 55° | 1.65 |